Proton affinities of OCC(CC1CO1)C1CC1 (computed, gas phase, 298.15 K, from a machine-learned potential, ±0.5 kcal/mol)

ion formed	atom	proton affinity (kcal/mol)
OCC(CC1C[OH+]1)C1CC1	O	211.8